**Reaction energies (computed, gas phase, 298.15 K, machine-learned potential, ±0.6 kcal/mol)**

reaction,ΔH (kcal/mol),Gibbs energy of reaction (kcal/mol)
Clc1cnncn1 + Cl → c1cnncn1 + ClCl,30.0,29.6
Clc1nccnn1 + Cl → c1cnncn1 + ClCl,28.2,27.8
CCC(F)(F)F + CSC=O → CSC(=O)CC(F)(F)F + C,-3.9,-1.9
CS(=O)C(=O)CC(F)(F)F + O → CSC(=O)CC(F)(F)F + OO,40.7,39.2
O=C(O)CC(=O)NC(S)Cl + Cl → O=C(O)CC(=O)NCS + ClCl,26.1,25.8
NCS + O=C(O)CC(=O)O → O=C(O)CC(=O)NCS + O,-8.4,-6.8